Vibrations of O=Cc1cnc(OC(F)(F)F)cn1, C6H3F3N2O2 (computed, isolated molecules, harmonic)

Frequencies (harmonic, cm-1): 39, 60, 110, 112, 162, 209, 299, 330, 356, 427, 441, 502, 538, 554, 619, 629, 692, 716, 777, 832, 879, 925, 956, 969, 1023, 1043, 1202, 1234, 1260, 1264, 1285, 1296, 1335, 1380, 1408, 1507, 1594, 1628, 1765, 2982, 3204, 3213
Zero-point energy: 2.589 eV
Entropy at 298.15 K (vibrations below 60 cm^-1 counted as 60): 430.7 J/(mol K)
Rotational constants (GHz): 2.471, 0.390, 0.358